Calculated enthalpies of homolysis (isolated molecules, 298.15 K, ±0.03 eV):

CN(CC1CC1)C(=O)Cc1ccccc1

bond	radicals formed	enthalpy of homolysis (eV)
C-H	CN(CC1CC1)C(=O)Cc1cc[c]cc1 + [H]	4.898
C-H	CN(CC1CC1)C(=O)Cc1[c]cccc1 + [H]	4.886
C-H	CN(CC1CC1)C(=O)Cc1c[c]ccc1 + [H]	4.883
C-H	CN(CC1[CH]C1)C(=O)Cc1ccccc1 + [H]	4.723
C-H	CN(C[C]1CC1)C(=O)Cc1ccccc1 + [H]	4.610
C-C	[CH2]C(=O)N(C)CC1CC1 + [c]1ccccc1	4.353
C-H	[CH2]N(CC1CC1)C(=O)Cc1ccccc1 + [H]	4.010
C-N	C[N]CC1CC1 + O=[C]Cc1ccccc1	3.994
C-H	CN([CH]C1CC1)C(=O)Cc1ccccc1 + [H]	3.989
C-C	[CH2]N(C)C(=O)Cc1ccccc1 + [CH]1CC1	3.987
C-N	[CH3] + O=C(Cc1ccccc1)[N]CC1CC1	3.825
C-N	C[N]C(=O)Cc1ccccc1 + [CH2]C1CC1	3.806
C-H	CN(CC1CC1)C(=O)[CH]c1ccccc1 + [H]	3.787
C-C	CN([C]=O)CC1CC1 + [CH2]c1ccccc1	3.207

CN(CC1CCC1)C(=O)CCCl

bond	radicals formed	enthalpy of homolysis (eV)
C-H	CN(CC1[CH]CC1)C(=O)CCCl + [H]	4.367
C-H	CN(CC1C[CH]C1)C(=O)CCCl + [H]	4.337
C-H	CN(C[C]1CCC1)C(=O)CCCl + [H]	4.272
C-H	CN(CC1CCC1)C(=O)C[CH]Cl + [H]	4.263
C-H	CN(CC1CCC1)C(=O)[CH]CCl + [H]	4.138
C-H	CN([CH]C1CCC1)C(=O)CCCl + [H]	3.990
C-H	[CH2]N(CC1CCC1)C(=O)CCCl + [H]	3.982
C-N	C[N]CC1CCC1 + O=[C]CCCl	3.977
C-N	C[N]C(=O)CCCl + [CH2]C1CCC1	3.895
C-N	[CH3] + O=C(CCCl)[N]CC1CCC1	3.841
C-C	[CH2]C(=O)N(C)CC1CCC1 + [CH2]Cl	3.726
C-Cl	[CH2]CC(=O)N(C)CC1CCC1 + [Cl]	3.699
C-C	CN([C]=O)CC1CCC1 + [CH2]CCl	3.696
C-C	[CH2]N(C)C(=O)CCCl + [CH]1CCC1	3.590

CN(CC1CCC1)C(=O)C[N+](=O)[O-]

bond	radicals formed	enthalpy of homolysis (eV)
C-H	CN(CC1[CH]CC1)C(=O)C[N+](=O)[O-] + [H]	4.354
C-H	CN(CC1C[CH]C1)C(=O)C[N+](=O)[O-] + [H]	4.341
C-H	CN(C[C]1CCC1)C(=O)C[N+](=O)[O-] + [H]	4.275
C-H	CN(CC1CCC1)C(=O)[CH][N+](=O)[O-] + [H]	4.194
C-H	CN([CH]C1CCC1)C(=O)C[N+](=O)[O-] + [H]	4.090
C-H	[CH2]N(CC1CCC1)C(=O)C[N+](=O)[O-] + [H]	4.055
C-N	C[N]CC1CCC1 + O=[C]C[N+](=O)[O-]	4.045
C-N	C[N]C(=O)C[N+](=O)[O-] + [CH2]C1CCC1	3.945
C-N	[CH3] + O=C(C[N+](=O)[O-])[N]CC1CCC1	3.855
C-C	[CH2]N(C)C(=O)C[N+](=O)[O-] + [CH]1CCC1	3.673
C-C	CN([C]=O)CC1CCC1 + [CH2][N+](=O)[O-]	3.573
C-N	[CH2]C(=O)N(C)CC1CCC1 + O=[N+][O-]	2.381

CN(CC1CCC1)C(=O)Cc1cccs1

bond	radicals formed	enthalpy of homolysis (eV)
C-H	CN(CC1CCC1)C(=O)Cc1cc[c]s1 + [H]	5.104
C-H	CN(CC1CCC1)C(=O)Cc1[c]ccs1 + [H]	5.026
C-H	CN(CC1CCC1)C(=O)Cc1c[c]cs1 + [H]	4.999
C-C	[CH2]C(=O)N(C)CC1CCC1 + [c]1cccs1	4.568
C-H	CN(CC1[CH]CC1)C(=O)Cc1cccs1 + [H]	4.381
C-H	CN(CC1C[CH]C1)C(=O)Cc1cccs1 + [H]	4.349
C-H	CN(C[C]1CCC1)C(=O)Cc1cccs1 + [H]	4.300
C-H	[CH2]N(CC1CCC1)C(=O)Cc1cccs1 + [H]	4.023
C-H	CN([CH]C1CCC1)C(=O)Cc1cccs1 + [H]	4.019
C-N	C[N]CC1CCC1 + O=[C]Cc1cccs1	4.003
C-N	C[N]C(=O)Cc1cccs1 + [CH2]C1CCC1	3.897
C-N	[CH3] + O=C(Cc1cccs1)[N]CC1CCC1	3.837
C-C	[CH2]N(C)C(=O)Cc1cccs1 + [CH]1CCC1	3.652
C-H	CN(CC1CCC1)C(=O)[CH]c1cccs1 + [H]	3.606
C-C	CN([C]=O)CC1CCC1 + [CH2]c1cccs1	3.080